Torsional energies (calculated, gas phase, the rest relaxed at each angle, atoms numbered as in the SMILES, hydrogens last, from a machine-learned potential, ±0.1 kcal/mol)

C=C/C=N/[C@@H]1CO1:

C3-N4-C5-C6 angle (degrees): torsional energy (kcal/mol)
-165: 1.7
-150: 1.4
-135: 1.7
-120: 2.5
-105: 3.5
-90: 4.2
-75: 4.4
-60: 4.2
-45: 4.1
-30: 4.4
-15: 5.1
0: 5.4
15: 4.7
30: 3.1
45: 1.5
60: 0.5
75: 0.0
90: 0.2
105: 1.2
120: 2.6
135: 3.9
150: 4.2
165: 3.4
180: 2.4

CC#CCC[C@@H](Cl)Br:

C3-C4-C5-C6 angle (degrees): torsional energy (kcal/mol)
-165: 0.4
-150: 1.3
-135: 2.3
-120: 2.8
-105: 2.6
-90: 2.4
-75: 2.6
-60: 2.8
-45: 3.5
-30: 4.9
-15: 6.3
0: 6.9
15: 6.2
30: 4.7
45: 3.3
60: 2.6
75: 2.4
90: 2.3
105: 2.6
120: 2.8
135: 2.2
150: 1.2
165: 0.3
180: 0.0